Calculated isomers (isolated molecules, 298.15 K)

C8H14O3Si (±0.9 kJ/mol):

isomer: ΔH relative to the lowest isomer listed (kJ/mol)
C[Si](C)(C)/C=C\C(=O)OCC=O: 3
C[Si](C)(C)/C=C/C(=O)OCC=O: 0

C6H11N (±1.4 kJ/mol):

CC#CCN(C)C: 141
CCCC#CCN: 101
CC(C)C#CCN: 97
CC(C)CC#CN: 96
CCC(=N)C1CC1: 38
C=CCCC(C)=N: 16
C=CC(=N)CCC: 12
C=C(C)CC(C)=N: 0

C15H15NO2 (±3 kJ/mol):

O=[N+]([O-])c1ccc(CCCc2ccccc2)cc1: 318
Cc1ccc(CCc2ccc([N+](=O)[O-])cc2)cc1: 307
COc1ccc([C@H](C=O)Cc2ccncc2)cc1: 159
O=C(O)[C@H](Cc1ccccc1)Cc1ccncc1: 26
Cc1ccc([C@H](Cc2ccncc2)C(=O)O)cc1: 19
Nc1ccc([C@H](Cc2ccccc2)C(=O)O)cc1: 0

C6H9ClO (±1.5 kJ/mol):

ClC[C@H]1O[C@@H]1C1CC1: 32
Cl[C@H]1O[C@@H]1C1CCC1: 27
C=CCOC/C=C\Cl: 19
C=CCO[C@H](Cl)C=C: 0

C9H11NO (±0.9 kJ/mol):

C/C(=N/O)c1ccc(C)cc1: 10
C/C(=N\O)c1ccc(C)cc1: 0

C6H10O2 (±0.8 kJ/mol):

COC/C=C\CC=O: 8
COC/C=C/CC=O: 0